**Computed reaction enthalpies from bond strengths (isolated molecules, 298.15 K, bond dissociation enthalpies in kJ/mol, ±2 kJ/mol)**

CC(=O)c1ccc([N+](=O)[O-])o1 + ClCl → CC(=O)c1oc([N+](=O)[O-])cc1Cl + Cl: ΔH -97.7 kJ/mol
  broken: C-H in CC(=O)c1ccc([N+](=O)[O-])o1 509.4, Cl-Cl in ClCl 242.0
  formed: C-Cl in CC(=O)c1oc([N+](=O)[O-])cc1Cl 418.0, H-Cl in Cl 431.1